# Computed electron affinities of radicals (gas phase, 298.15 K, ±0.6 kcal/mol)

radical: anion | electron affinity (kcal/mol)
- [NH]c1cccc(C=Cc2ccco2)c1: [NH-]c1cccc(C=Cc2ccco2)c1 | 42.1
- CC(C)[CH]C(=O)Nc1cccc(C(C)(C)C)c1: CC(C)[CH-]C(=O)Nc1cccc(C(C)(C)C)c1 | 42.5
- C#CCC1=CC=C(Cc2ccccc2)[N]1: C#CCc1ccc(Cc2ccccc2)[n-]1 | 52.6
- [O]CCc1cc(O)on1: [O-]CCc1cc(O)on1 | 52.7
- CC(C)CC(=O)[N]c1cccc(C(C)(C)C)c1: CC(C)CC(=O)[N-]c1cccc(C(C)(C)C)c1 | 62.4
- [O]c1cc(CCO)no1: [O-]c1cc(CCO)no1 | 68.1
- [C]#CCC(C)(C)OB(O)c1csnn1: [C-]#CCC(C)(C)OB(O)c1csnn1 | 76.6
- [C]#CCc1ccc(Cc2ccccc2)[nH]1: [C-]#CCc1ccc(Cc2ccccc2)[nH]1 | 77.4
- C#CCC(C)(C)OB([O])c1csnn1: C#CCC(C)(C)OB([O-])c1csnn1 | 88.9